Reaction enthalpies from bond strengths, computed (isolated molecules, 298.15 K, bond dissociation enthalpies in kJ/mol, ±2 kJ/mol)

C=C(C=CC1CC1)C(C)C + hydrogen, [H][H] → C=CC(C)C + vinylcyclopropane, C=CC1CC1: ΔH -10.4 kJ/mol
  broken: C-C in C=C(C=CC1CC1)C(C)C 467.1, H-H in hydrogen, [H][H] 435.4
  formed: C-H in C=CC(C)C 451.4, C-H in vinylcyclopropane, C=CC1CC1 461.5